Bonds broken and formed (calculated, isolated molecules, 298.15 K, bond dissociation enthalpies in kcal/mol, from a machine-learned potential, ±0.6 kcal/mol)

COc1ccc(CC(=O)NCC2CO2)cc1 + hydrogen chloride (Cl) -> COc1ccc(CC(=O)Cl)cc1 + aminomethyloxirane (NCC1CO1)
Broken: C-N in COc1ccc(CC(=O)NCC2CO2)cc1 99.4, Cl-H in hydrogen chloride (Cl) 103.0
Formed: C-Cl in COc1ccc(CC(=O)Cl)cc1 84.4, N-H in aminomethyloxirane (NCC1CO1) 100.7
ΔH = 202.4 - 185.1 = 17.3 kcal/mol

CC(=O)Oc1cnccc1C(C)(C)C + methane (C) -> COc1cnccc1C(C)(C)C + acetaldehyde (CC=O)
Broken: O-C in CC(=O)Oc1cnccc1C(C)(C)C 74.2, C-H in methane (C) 104.7
Formed: O-C in COc1cnccc1C(C)(C)C 62.7, C-H in acetaldehyde (CC=O) 89.1
ΔH = 178.9 - 151.8 = 27.1 kcal/mol